Relaxed molecules: calculated positions (bohr); atoms in the order of the SMILES, hydrogens last

Positions:
C1 -6.484 0.928 4.873
C2 -4.823 1.404 3.386
C3 -2.783 1.897 1.593
C4 -1.219 -0.488 1.107
C5 1.003 0.033 -0.640
O6 2.619 1.933 0.254
C7 3.596 1.610 2.731
O8 -0.015 0.861 -2.902
C9 1.744 1.772 -4.725
S10 2.982 -2.834 -1.082
C11 0.659 -4.944 -2.407
H12 -7.954 0.529 6.177
H13 -3.566 2.574 -0.186
H14 -1.574 3.398 2.320
H15 -2.411 -1.919 0.235
H16 -0.527 -1.271 2.879
H17 2.125 1.834 4.159
H18 5.001 3.082 2.977
H19 4.487 -0.234 2.959
H20 3.204 0.367 -5.085
H21 0.650 2.105 -6.428
H22 2.612 3.523 -4.091
H23 -0.409 -3.975 -3.874
H24 -0.611 -5.683 -0.974
H25 1.698 -6.503 -3.248

SMILES: C#CCCC(OC)(OC)SC

Positions:
C1 -5.645 6.752 5.442
O2 -4.532 6.677 3.014
C3 -2.973 4.699 2.512
C4 -1.855 4.696 0.119
C5 -0.240 2.770 -0.583
C6 0.321 0.779 1.076
C7 2.090 -1.272 0.482
C8 2.662 -2.388 -1.734
S9 1.116 -1.775 -4.646
C10 -2.143 -2.315 -3.790
C11 4.688 -4.327 -1.827
C12 6.238 -4.753 -4.182
C13 4.391 -6.725 -3.340
C14 -0.780 0.842 3.469
C15 -2.429 2.760 4.200
H16 -4.207 6.851 6.917
H17 -6.845 5.106 5.766
H18 -6.789 8.452 5.487
H19 -2.268 6.241 -1.151
H20 0.619 2.804 -2.436
H21 3.080 -2.025 2.116
H22 -3.206 -2.270 -5.549
H23 -2.336 -4.164 -2.918
H24 -2.847 -0.856 -2.529
H25 5.710 -4.510 -0.066
H26 5.748 -3.669 -5.839
H27 8.231 -5.110 -3.927
H28 2.680 -6.909 -4.438
H29 5.109 -8.445 -2.513
H30 -0.343 -0.645 4.804
H31 -3.248 2.720 6.066

SMILES: COc1ccc(/C=C(\SC)C2CC2)cc1

Positions:
C1 -0.682 8.279 0.593
C2 0.797 6.090 1.655
O3 2.974 6.316 2.324
C4 -0.598 3.600 1.853
C5 1.107 1.359 2.470
C6 2.898 0.738 0.366
C7 2.773 -1.230 -1.225
C8 0.843 -3.230 -1.344
C9 1.601 -5.690 -1.945
C10 -0.136 -7.652 -2.085
C11 -2.687 -7.184 -1.653
C12 -3.477 -4.741 -1.097
C13 -1.733 -2.783 -0.950
H14 -1.021 7.949 -1.413
H15 0.372 10.023 0.831
H16 -2.522 8.423 1.506
H17 -1.632 3.296 0.090
H18 -2.035 3.844 3.321
H19 -0.051 -0.275 2.938
H20 2.214 1.844 4.140
H21 4.486 2.014 0.163
H22 4.315 -1.450 -2.558
H23 3.583 -6.059 -2.294
H24 0.498 -9.539 -2.539
H25 -4.044 -8.704 -1.771
H26 -5.460 -4.352 -0.797
H27 -2.387 -0.884 -0.579

SMILES: CC(=O)CC/C=C\c1ccccc1

Positions:
C1 -1.366 6.307 4.073
Si2 -2.216 4.555 1.160
C3 -2.610 6.655 -1.619
C4 -5.158 2.689 1.692
N5 -0.010 2.115 0.497
C6 2.462 2.396 -0.056
S7 3.919 5.181 -0.127
N8 3.839 0.249 -0.524
C9 3.016 -2.243 -0.849
C10 4.527 -4.196 0.092
C11 3.842 -6.696 -0.259
C12 1.610 -7.224 -1.529
N13 0.857 -9.864 -1.883
O14 -1.139 -10.268 -2.976
O15 2.266 -11.498 -1.062
C16 0.087 -5.328 -2.495
C17 0.805 -2.828 -2.178
H18 -1.154 5.023 5.669
H19 -2.866 7.649 4.537
H20 0.392 7.346 3.835
H21 -4.136 7.995 -1.257
H22 -3.109 5.568 -3.298
H23 -0.891 7.713 -2.013
H24 -5.679 1.590 0.027
H25 -4.964 1.393 3.285
H26 -6.734 3.951 2.114
H27 -0.612 0.313 0.690
H28 5.713 0.575 -0.570
H29 6.236 -3.736 1.113
H30 4.983 -8.224 0.456
H31 -1.607 -5.820 -3.519
H32 -0.307 -1.340 -3.020

SMILES: C[Si](C)(C)NC(=S)Nc1ccc([N+](=O)[O-])cc1

Positions:
N1 5.177 0.254 6.094
C2 3.363 0.737 4.243
C3 0.879 -0.092 4.549
C4 -0.894 0.297 2.653
C5 -0.239 1.497 0.406
C6 -2.141 1.845 -1.680
C7 -1.523 0.392 -4.082
C8 -1.096 -2.412 -3.623
C9 -3.377 -3.782 -2.631
O10 -5.426 -2.876 -2.228
O11 -2.877 -6.247 -2.226
N12 -2.370 4.653 -2.087
O13 -1.749 5.357 -4.164
C14 2.246 2.329 0.112
C15 4.027 1.957 1.998
H16 4.470 0.021 7.843
H17 6.639 1.470 6.095
H18 0.335 -1.046 6.276
H19 -2.815 -0.350 2.922
H20 -4.000 1.316 -0.970
H21 -3.045 0.663 -5.444
H22 0.180 1.182 -4.928
H23 0.443 -2.730 -2.289
H24 -0.541 -3.357 -5.371
H25 -4.422 -6.988 -1.604
H26 2.802 3.291 -1.606
H27 5.945 2.617 1.738

SMILES: Nc1ccc([C@H](CCC(=O)O)N=O)cc1

Positions:
F1 -4.961 0.296 4.254
C2 -4.348 -2.151 4.215
F3 -6.220 -3.455 5.217
F4 -2.310 -2.413 5.677
O5 -3.966 -3.012 1.858
C6 -2.026 -1.839 0.529
C7 -1.477 -2.627 -1.782
C8 0.558 -1.472 -3.397
C9 2.064 0.553 -2.115
C10 1.640 3.101 -2.138
C11 3.378 4.473 -0.610
C12 5.092 2.932 0.549
S13 4.596 -0.174 -0.212
H14 -1.073 -0.314 1.494
H15 -2.552 -4.174 -2.575
H16 1.809 -2.971 -4.062
H17 -0.306 -0.662 -5.088
H18 0.131 3.960 -3.210
H19 3.357 6.500 -0.390
H20 6.615 3.453 1.793

SMILES: FC(F)(F)O/C=C/Cc1cccs1